Binding of pairs of molecules (computed, isolated molecules, best geometry found, against the relaxed molecules far apart, ±0.1 kcal/mol)

{"pair": "C[N+](C)(C)C with C", "binding_energy_kcal_per_mol": 2.5, "closest_contact": "H···H 2.49 Å"}
{"pair": "CC(=S)S with CC=O", "binding_energy_kcal_per_mol": 4.7, "closest_contact": "H···O 2.42 Å"}
{"pair": "CC=O with Nc1ccccc1", "binding_energy_kcal_per_mol": 5.1, "closest_contact": "O···H 2.21 Å"}
{"pair": "[C-]#[N+]CS with C=O", "binding_energy_kcal_per_mol": 5.8, "closest_contact": "H···O 2.33 Å"}